Torsional profiles (calculated, gas phase, the rest relaxed at each angle, atoms numbered as in the SMILES, hydrogens last, from a machine-learned potential, ±0.004 eV)

**C[Si](C)(C)[C@@H]1CN1**

C1-Si2-C5-C6 angle (degrees)	relative energy (eV)
-120	0.026
-60	0.022
0	0.028
60	0.023
120	0.027
180	0.023

**C#CCCCC**

C3-C4-C5-C6 angle (degrees)	relative energy (eV)
-120	0.136
-60	0.028
0	0.232
60	0.028
120	0.136
180	0.000

**C/N=C/Cc1ccc(F)cc1**

N2-C3-C4-C5 angle (degrees)	relative energy (eV)
-120	0.000
-60	0.087
0	0.061
60	0.087
120	0.000
180	0.082

**O=CC(=O)O**

O1-C2-C3-O4 angle (degrees)	relative energy (eV)
-120	0.252
-60	0.430
0	0.374
60	0.430
120	0.252
180	0.000

**CC/C=C/C1CC1**

C1-C2-C3-C4 angle (degrees)	relative energy (eV)
-120	0.000
-60	0.092
0	0.010
60	0.092
120	0.000
180	0.091